## Effects of one substituent (computed, isolated molecules, 298.15 K, ±0.5 kcal/mol)

### Bond dissociation enthalpy

substituent,molecule,product,bond dissociation enthalpy (kcal/mol)
isopropenyl,C=C(C)C(Cl)CS(C)(=O)=O,C=C(C)[CH]Cl + [CH2]S(C)(=O)=O,77.1
4-(trifluoromethyl)phenyl,CS(=O)(=O)CC(Cl)c1ccc(C(F)(F)F)cc1,[CH2]S(C)(=O)=O + FC(F)(F)c1ccc([CH]Cl)cc1,78.7
phenyl,CS(=O)(=O)CC(Cl)c1ccccc1,[CH2]S(C)(=O)=O + Cl[CH]c1ccccc1,79.6
mercapto,CS(=O)(=O)CC(S)Cl,[CH2]S(C)(=O)=O + S[CH]Cl,84.3
dimethylphosphino,CP(C)C(Cl)CS(C)(=O)=O,CP(C)[CH]Cl + [CH2]S(C)(=O)=O,86.6
methyl,CC(Cl)CS(C)(=O)=O,C[CH]Cl + [CH2]S(C)(=O)=O,89.7
H,CS(=O)(=O)CCCl,[CH2]S(C)(=O)=O + [CH2]Cl,90.2

### Deprotonation enthalpy

substituent,molecule,product,deprotonation enthalpy (kcal/mol)
nitro,CN(C)N1CCOC([N+](=O)[O-])C1,CN(C)N1CCO[C-]([N+](=O)[O-])C1,359.1
formyl,CN(C)N1CCOC(C=O)C1,CN(C)N1CCO[C-](C=O)C1,362.6
acetyl,CC(=O)C1CN(N(C)C)CCO1,CC(=O)[C-]1CN(N(C)C)CCO1,365.9
carboxy,CN(C)N1CCOC(C(=O)O)C1,CN(C)N1CCO[C-](C(=O)O)C1,368.2
methoxycarbonyl,COC(=O)C1CN(N(C)C)CCO1,COC(=O)[C-]1CN(N(C)C)CCO1,369.8
methylsulfonyl,CN(C)N1CCOC(S(C)(=O)=O)C1,CN(C)N1CCO[C-](S(C)(=O)=O)C1,370.3
cyano,CN(C)N1CCOC(C#N)C1,CN(C)N1CCO[C-](C#N)C1,371.7
carbamoyl,CN(C)N1CCOC(C(N)=O)C1,CN(C)N1CCO[C-](C(N)=O)C1,375.0

### Hydrolysis of the C(=O)-O bond with O

substituent,molecule,product,reaction enthalpy (kcal/mol)
carboxy,O=C(O)C(O)C(=O)OCCO,O=C(O)C(O)C(=O)O + OCCO,1.9
acetyl,CC(=O)C(O)C(=O)OCCO,CC(=O)C(O)C(=O)O + OCCO,3.0
amino,NC(O)C(=O)OCCO,NC(O)C(=O)O + OCCO,3.2
hydroxymethyl,O=C(OCCO)C(O)CO,O=C(O)C(O)CO + OCCO,3.8
methylthio,CSC(O)C(=O)OCCO,CSC(O)C(=O)O + OCCO,4.4
methoxy,COC(O)C(=O)OCCO,COC(O)C(=O)O + OCCO,4.4
trifluoromethyl,O=C(OCCO)C(O)C(F)(F)F,O=C(O)C(O)C(F)(F)F + OCCO,4.5
hydroxy,O=C(OCCO)C(O)O,O=C(O)C(O)O + OCCO,5.0